Electron affinities of radicals, computed (isolated molecules, 298.15 K, ±0.02 eV)

radical                      anion                         electron affinity (eV)
[CH2]C(=O)OC(C=C)OC(C)=N     C=CC(OC(C)=N)OC([CH2-])=O     2.251
C=CC(OC(C)=N)c1ccc([NH])cc1  C=CC(OC(C)=N)c1ccc([NH-])cc1  1.768